Calculated bond dissociation enthalpy by substituent (isolated molecules, 298.15 K, from a machine-learned potential, ±0.6 kcal/mol):

substituent,molecule,product,bond dissociation enthalpy (kcal/mol)
ethynyl,C#Cc1cnc(-c2ccccc2)cn1,C#Cc1[c]nc(-c2ccccc2)cn1 + [H],107.7
chloro,Clc1cnc(-c2ccccc2)cn1,Clc1[c]nc(-c2ccccc2)cn1 + [H],108.2
acetyl,CC(=O)c1cnc(-c2ccccc2)cn1,CC(=O)c1[c]nc(-c2ccccc2)cn1 + [H],108.7
carbamoyl,NC(=O)c1cnc(-c2ccccc2)cn1,NC(=O)c1[c]nc(-c2ccccc2)cn1 + [H],109.4
bromo,Brc1cnc(-c2ccccc2)cn1,Brc1[c]nc(-c2ccccc2)cn1 + [H],108.3